**Effects of one substituent, calculated (gas phase, 298.15 K, from a machine-learned potential, ±0.02 eV)**

Bond dissociation enthalpy:

| substituent | molecule | product | bond dissociation enthalpy (eV) |
| --- | --- | --- | --- |
| vinyl | C=CCC(O)CC(N)=O | C=C[CH]C(O)CC(N)=O + [H] | 3.837 |
| phenyl | NC(=O)CC(O)Cc1ccccc1 | NC(=O)CC(O)[CH]c1ccccc1 + [H] | 3.901 |
| ethynyl | C#CCC(O)CC(N)=O | C#C[CH]C(O)CC(N)=O + [H] | 3.932 |
| formyl | NC(=O)CC(O)CC=O | NC(=O)CC(O)[CH]C=O + [H] | 3.994 |
| amino | NCC(O)CC(N)=O | N[CH]C(O)CC(N)=O + [H] | 4.041 |
| acetyl | CC(=O)CC(O)CC(N)=O | CC(=O)[CH]C(O)CC(N)=O + [H] | 4.075 |
| cyano | N#CCC(O)CC(N)=O | N#C[CH]C(O)CC(N)=O + [H] | 4.085 |
| dimethylamino | CN(C)CC(O)CC(N)=O | CN(C)[CH]C(O)CC(N)=O + [H] | 4.094 |
| methylthio | CSCC(O)CC(N)=O | CS[CH]C(O)CC(N)=O + [H] | 4.102 |
| mercapto | NC(=O)CC(O)CS | NC(=O)CC(O)[CH]S + [H] | 4.113 |
| hydroxy | NC(=O)CC(O)CO | NC(=O)CC(O)[CH]O + [H] | 4.147 |
| carboxy | NC(=O)CC(O)CC(=O)O | NC(=O)CC(O)[CH]C(=O)O + [H] | 4.151 |
| methoxy | COCC(O)CC(N)=O | CO[CH]C(O)CC(N)=O + [H] | 4.187 |
| methoxycarbonyl | COC(=O)CC(O)CC(N)=O | COC(=O)[CH]C(O)CC(N)=O + [H] | 4.190 |
| carbamoyl | NC(=O)CC(O)CC(N)=O | NC(=O)[CH]C(O)CC(N)=O + [H] | 4.207 |
| cyclopropyl | NC(=O)CC(O)CC1CC1 | NC(=O)CC(O)[CH]C1CC1 + [H] | 4.254 |
| nitro | NC(=O)CC(O)C[N+](=O)[O-] | NC(=O)CC(O)[CH][N+](=O)[O-] + [H] | 4.269 |
| acetamido | CC(=O)NCC(O)CC(N)=O | CC(=O)N[CH]C(O)CC(N)=O + [H] | 4.292 |
| chloro | NC(=O)CC(O)CCl | NC(=O)CC(O)[CH]Cl + [H] | 4.299 |
| benzyl | NC(=O)CC(O)CCc1ccccc1 | NC(=O)CC(O)[CH]Cc1ccccc1 + [H] | 4.307 |
| isopropyl | CC(C)CC(O)CC(N)=O | CC(C)[CH]C(O)CC(N)=O + [H] | 4.307 |
| tert-butyl | CC(C)(C)CC(O)CC(N)=O | CC(C)(C)[CH]C(O)CC(N)=O + [H] | 4.318 |
| ethyl | CCCC(O)CC(N)=O | CC[CH]C(O)CC(N)=O + [H] | 4.335 |
| bromo | NC(=O)CC(O)CBr | NC(=O)CC(O)[CH]Br + [H] | 4.337 |
| methyl | CCC(O)CC(N)=O | C[CH]C(O)CC(N)=O + [H] | 4.359 |
| aminomethyl | NCCC(O)CC(N)=O | NC[CH]C(O)CC(N)=O + [H] | 4.380 |
| fluoro | NC(=O)CC(O)CF | NC(=O)CC(O)[CH]F + [H] | 4.388 |
| hydroxymethyl | NC(=O)CC(O)CCO | NC(=O)CC(O)[CH]CO + [H] | 4.393 |
| acetoxy | CC(=O)OCC(O)CC(N)=O | CC(=O)O[CH]C(O)CC(N)=O + [H] | 4.405 |
| methylsulfonyl | CS(=O)(=O)CC(O)CC(N)=O | CS(=O)(=O)[CH]C(O)CC(N)=O + [H] | 4.407 |
| trifluoromethyl | NC(=O)CC(O)CC(F)(F)F | NC(=O)CC(O)[CH]C(F)(F)F + [H] | 4.450 |
| H | CC(O)CC(N)=O | [CH2]C(O)CC(N)=O + [H] | 4.459 |

| substituent | molecule | product | bond dissociation enthalpy (eV) |
| --- | --- | --- | --- |
| acetoxy | CC(=O)OC(N)C(=O)OCCl | CC(=O)OC(N)C([O])=O + [CH2]Cl | 3.735 |
| acetamido | CC(=O)NC(N)C(=O)OCCl | CC(=O)NC(N)C([O])=O + [CH2]Cl | 3.736 |
| phenyl | NC(C(=O)OCCl)c1ccccc1 | NC(C([O])=O)c1ccccc1 + [CH2]Cl | 3.741 |
| carboxy | NC(C(=O)O)C(=O)OCCl | NC(C([O])=O)C(=O)O + [CH2]Cl | 3.743 |
| methoxy | COC(N)C(=O)OCCl | COC(N)C([O])=O + [CH2]Cl | 3.772 |
| chloro | NC(Cl)C(=O)OCCl | NC(Cl)C([O])=O + [CH2]Cl | 3.784 |
| carbamoyl | NC(=O)C(N)C(=O)OCCl | NC(=O)C(N)C([O])=O + [CH2]Cl | 3.790 |
| trifluoromethyl | NC(C(=O)OCCl)C(F)(F)F | NC(C([O])=O)C(F)(F)F + [CH2]Cl | 3.793 |
| fluoro | NC(F)C(=O)OCCl | NC(F)C([O])=O + [CH2]Cl | 3.812 |
| methylsulfonyl | CS(=O)(=O)C(N)C(=O)OCCl | CS(=O)(=O)C(N)C([O])=O + [CH2]Cl | 3.824 |
| bromo | NC(Br)C(=O)OCCl | NC(Br)C([O])=O + [CH2]Cl | 3.853 |
| nitro | NC(C(=O)OCCl)[N+](=O)[O-] | NC(C([O])=O)[N+](=O)[O-] + [CH2]Cl | 3.855 |

Deprotonation enthalpy:

| substituent | molecule | product | deprotonation enthalpy (eV) |
| --- | --- | --- | --- |
| nitro | O=C1CC([N+](=O)[O-])CCN1[N+](=O)[O-] | O=C1C[C-]([N+](=O)[O-])CCN1[N+](=O)[O-] | 14.720 |
| formyl | O=CC1CCN([N+](=O)[O-])C(=O)C1 | O=C[C-]1CCN([N+](=O)[O-])C(=O)C1 | 14.929 |
| acetyl | CC(=O)C1CCN([N+](=O)[O-])C(=O)C1 | CC(=O)[C-]1CCN([N+](=O)[O-])C(=O)C1 | 15.144 |
| carboxy | O=C(O)C1CCN([N+](=O)[O-])C(=O)C1 | O=C(O)[C-]1CCN([N+](=O)[O-])C(=O)C1 | 15.154 |
| methylsulfonyl | CS(=O)(=O)C1CCN([N+](=O)[O-])C(=O)C1 | CS(=O)(=O)[C-]1CCN([N+](=O)[O-])C(=O)C1 | 15.202 |
| methoxycarbonyl | COC(=O)C1CCN([N+](=O)[O-])C(=O)C1 | COC(=O)[C-]1CCN([N+](=O)[O-])C(=O)C1 | 15.292 |
| cyano | N#CC1CCN([N+](=O)[O-])C(=O)C1 | N#C[C-]1CCN([N+](=O)[O-])C(=O)C1 | 15.323 |
| carbamoyl | NC(=O)C1CCN([N+](=O)[O-])C(=O)C1 | NC(=O)[C-]1CCN([N+](=O)[O-])C(=O)C1 | 15.448 |